# Isomers of C15H16ClF3N2O3, computed (isolated molecules, 298.15 K, machine-learned potential, ±4 kJ/mol)

isomer	ΔH relative to the lowest isomer listed (kJ/mol)
COc1c(CCc2ocnc2N(C)CCl)cccc1OC(F)(F)F	140.4
O=C(O)[C@@H]1CC[C@H](Cl)[C@@H]([C@@H](O)c2ccc(/C=C/C(F)(F)F)cn2)N1	0.0